Calculated positions (Å), a molecule relaxed and distorted. Atoms in the order of the SMILES, hydrogens last

## C[C@@H](C[C@H]1CO1)OC(=O)CF

1.129 eV higher:
22
positions
C 0.488 -2.509 -0.474
C -0.030 -1.101 -0.550
C -0.855 -0.863 0.711
C -1.452 0.573 0.655
C -1.746 1.364 1.978
O -0.514 1.603 1.038
O 1.085 -0.225 -0.523
C 0.935 0.882 -1.195
O -0.028 1.265 -1.877
C 2.057 1.832 -1.053
F 3.156 1.280 -0.525
H 1.147 -2.664 0.455
H 1.070 -2.738 -1.343
H -0.294 -3.346 -0.478
H -0.648 -1.011 -1.447
H -1.775 -1.466 0.712
H -0.280 -0.939 1.612
H -2.063 0.787 -0.146
H -1.464 0.792 2.900
H -2.474 2.088 1.960
H 2.370 2.181 -2.039
H 1.758 2.645 -0.338

Relaxed:
22
positions
C 0.494 -2.559 -0.440
C -0.079 -1.163 -0.508
C -0.934 -0.827 0.703
C -1.490 0.567 0.688
C -1.721 1.301 1.929
O -0.593 1.605 1.105
O 1.051 -0.262 -0.537
C 0.908 0.854 -1.247
O -0.037 1.134 -1.940
C 2.064 1.808 -1.076
F 3.168 1.222 -0.509
H 1.101 -2.672 0.458
H 1.118 -2.759 -1.307
H -0.311 -3.292 -0.412
H -0.649 -1.016 -1.425
H -1.762 -1.539 0.739
H -0.336 -0.961 1.608
H -2.080 0.839 -0.181
H -1.479 0.828 2.873
H -2.481 2.071 1.964
H 2.330 2.204 -2.054
H 1.719 2.617 -0.433